Computed conformers (gas phase, atoms numbered as in the SMILES, hydrogens last, from a machine-learned potential, ±0.1 kcal/mol)

C1C[C@H]2OCSC[C@H]2N1

conformer: shape | relative energy (kcal/mol)
1: C2 on C3 equatorial; N9 on C8 axial | 0.00
2: differs in other angles | 3.17
3: C2 on C3 equatorial; N9 on C8 axial | 3.48
4: differs in other angles | 3.50

C1C[C@H]2OCSC[C@@H]2N1

1: C2 on C3 equatorial; N9 on C8 equatorial | 0.00
2: differs in other angles | 5.44

C1C[C@H]2OCSC[C@H]2O1

1: C2 on C3 equatorial; O9 on C8 axial | 0.00
2: differs in other angles | 0.72
3: differs in other angles | 1.11
4: differs in other angles | 2.34

C1C[C@H]2S[C@@H]2CO1

1: S4 on C3 equatorial; S4 on C5 equatorial | 0.00
2: differs in other angles | 2.47